**Calculated enthalpies of homolysis (isolated molecules, 298.15 K, ±0.5 kcal/mol)**

CS(=O)(=O)CSCCl

bond: radicals formed, enthalpy of homolysis (kcal/mol)
C-S: C[S](=O)=O + [CH2]SCCl, 65.7
C-S: [CH3] (methyl radical) + O=[S](=O)CSCCl, 72.7
C-S: CS(=O)(=O)C[S] + [CH2]Cl, 73.9
C-Cl: [CH2]SCS(C)(=O)=O + [Cl] (chlorine atom), 77.6
C-S: [CH2]S(C)(=O)=O + [S]CCl, 78.1
C-H: CS(=O)(=O)[CH]SCCl + [H] (hydrogen atom), 94.8
C-H: CS(=O)(=O)CS[CH]Cl + [H] (hydrogen atom), 94.9
C-H: [CH2]S(=O)(=O)CSCCl + [H] (hydrogen atom), 104.7

CS(=O)(=O)CSCS

C-S: C[S](=O)=O + [CH2]SCS, 66.1
C-S: [CH2]SCS(C)(=O)=O + [SH] (sulfanyl radical), 69.7
C-S: CS(=O)(=O)C[S] + [CH2]S, 70.8
C-S: [CH3] (methyl radical) + O=[S](=O)CSCS, 72.4
C-S: [CH2]S(C)(=O)=O + [S]CS, 78.1
S-H: CS(=O)(=O)CSC[S] + [H] (hydrogen atom), 87.5
C-H: CS(=O)(=O)CS[CH]S + [H] (hydrogen atom), 91.8
C-H: CS(=O)(=O)[CH]SCS + [H] (hydrogen atom), 94.2
C-H: [CH2]S(=O)(=O)CSCS + [H] (hydrogen atom), 104.9

CS(=O)CSCB(O)O

C-S: C[S]=O + [CH2]SCB(O)O, 50.8
C-S: [CH3] (methyl radical) + O=[S]CSCB(O)O, 59.3
C-S: CS(=O)C[S] + [CH2]B(O)O, 76.6
C-S: [CH2]S(C)=O + OB(O)C[S], 77.8
C-H: CS(=O)CS[CH]B(O)O + [H] (hydrogen atom), 92.6
C-H: CS(=O)[CH]SCB(O)O + [H] (hydrogen atom), 93.2
C-H: [CH2]S(=O)CSCB(O)O + [H] (hydrogen atom), 102.8
C-B: [CH2]SCS(C)=O + O[B]O, 103.3
O-H: CS(=O)CSCB([O])O + [H] (hydrogen atom), 114.8
B-O: CS(=O)CSC[B]O + [OH] (hydroxyl radical), 150.1

CS(=O)CSCCCl

C-S: C[S]=O + [CH2]SCCCl, 47.1
C-S: [CH3] (methyl radical) + O=[S]CSCCCl, 55.8
C-S: [CH2]S(C)=O + [S]CCCl, 74.3
C-S: CS(=O)C[S] + [CH2]CCl, 74.7
C-C: [CH2]SCS(C)=O + [CH2]Cl, 82.5
C-Cl: [CH2]CSCS(C)=O + [Cl] (chlorine atom), 84.1
C-H: CS(=O)CS[CH]CCl + [H] (hydrogen atom), 92.3
C-H: CS(=O)[CH]SCCCl + [H] (hydrogen atom), 92.8
C-H: CS(=O)CSC[CH]Cl + [H] (hydrogen atom), 96.7
C-H: [CH2]S(=O)CSCCCl + [H] (hydrogen atom), 102.2

CS(=O)CSC[N+](=O)[O-]

C-S: C[S]=O + [CH2]SC[N+](=O)[O-], 49.4
C-N: [CH2]SCS(C)=O + O=[N+][O-], 53.6
C-S: [CH3] (methyl radical) + O=[S]CSC[N+](=O)[O-], 56.3
C-S: CS(=O)C[S] + [CH2][N+](=O)[O-], 74.0
C-S: [CH2]S(C)=O + O=[N+]([O-])C[S], 76.7
C-H: CS(=O)CS[CH][N+](=O)[O-] + [H] (hydrogen atom), 91.1
C-H: CS(=O)[CH]SC[N+](=O)[O-] + [H] (hydrogen atom), 93.4
C-H: [CH2]S(=O)CSC[N+](=O)[O-] + [H] (hydrogen atom), 102.1

CSCB(O)O

C-S: C[S] + [CH2]B(O)O, 70.8
C-S: [CH3] (methyl radical) + OB(O)C[S], 73.4
C-H: CS[CH]B(O)O + [H] (hydrogen atom), 87.5
C-H: [CH2]SCB(O)O + [H] (hydrogen atom), 93.7
C-B: [CH2]SC + O[B]O, 98.0
O-H: CSCB([O])O + [H] (hydrogen atom), 113.0
B-O: CSC[B]O + [OH] (hydroxyl radical), 149.6